Calculated geometry (isolated molecules, Å, at the energy minimum)

C1C[C@@H]2CO[C@H]3OCNC[C@@H]3C[C@@H]2C1, C11H19NO2

33
C11H19NO2
H -2.41 -3.32 0.42
N -3.12 -1.74 1.53
C 1.66 -0.95 -0.20
C -2.26 -2.88 1.41
H 0.40 2.11 -2.13
C 2.28 2.60 -1.22
C 2.73 1.14 -1.11
H 1.19 -1.19 -1.17
C 1.81 0.55 -0.03
C 0.50 1.39 -0.09
H -2.91 -1.03 -0.41
H -0.59 -2.12 -0.39
H -1.59 1.37 -0.47
H -0.73 0.12 -1.33
H -0.99 0.05 1.70
C -2.69 -0.69 0.61
H 2.55 0.64 -2.07
H 2.65 -1.41 -0.20
O 0.94 -1.56 0.85
C -0.79 0.63 -0.37
H 2.64 3.09 -2.13
H -2.50 -3.62 2.17
H 0.38 1.89 0.87
C 0.76 2.47 -1.17
C -1.20 -0.37 0.71
H 0.25 3.40 -0.95
C -0.43 -1.68 0.62
O -0.88 -2.59 1.59
H 2.65 3.16 -0.36
H 2.27 0.71 0.94
H -3.29 0.20 0.78
H -3.07 -1.40 2.48
H 3.79 1.02 -0.88

Rotational constants (GHz): 1.663, 0.422, 0.353

CO[C@@H]1C[C@@H](/N=N/[C@@H]2CCCOCC2)CC[C@H]1F, C13H23FN2O2

41
C13H23FN2O2
C -3.86 0.15 2.24
H 4.49 -0.31 -1.39
C 2.53 -0.23 -0.49
H 3.26 3.59 -0.22
C -2.46 -1.69 0.29
H 0.87 0.86 -1.35
H 3.74 -1.27 -3.37
H -5.19 -2.29 2.34
C -2.64 0.59 1.46
C -4.74 -1.91 1.42
C 1.35 0.72 -0.37
H 2.95 -0.41 0.50
H 0.94 2.73 0.26
C 3.62 0.36 -1.37
H -1.70 -2.34 -0.14
H -5.38 -2.21 0.59
H -2.84 -2.58 2.20
H -2.04 1.28 2.06
H -1.19 -0.96 1.87
H 2.51 2.90 -1.65
C 4.06 1.72 -0.84
H 2.21 -1.20 -0.88
H 4.82 2.14 -1.50
H 2.00 -1.05 -3.09
N -0.76 0.02 0.07
O -4.80 -0.49 1.40
H -3.04 -1.29 -0.55
H 2.77 -0.25 -4.47
H 2.16 1.90 1.22
C -1.74 -0.55 1.00
C 1.80 2.05 0.20
C -3.35 -2.49 1.23
C 2.91 -0.56 -3.43
C 2.90 2.67 -0.66
O 3.19 0.61 -2.70
H -4.36 1.03 2.65
H -3.47 -3.51 0.86
F 4.67 1.50 0.40
H -3.59 -0.49 3.09
N 0.38 0.12 0.55
H -2.99 1.14 0.58

Rotational constants (GHz): 0.960, 0.153, 0.142

CO[C@@H]1C[C@@H](/N=N/[C@H]2CCCOCC2)CC[C@@H]1F, C13H23FN2O2

41
C13H23FN2O2
H -0.45 0.74 -1.20
H 0.68 -4.78 2.07
H -0.95 3.21 -2.02
H -1.43 -1.58 3.66
H 2.11 1.82 -4.88
C -0.21 -1.42 1.90
H 2.35 1.67 -0.43
C -0.24 2.58 -0.08
C 1.12 3.65 -1.85
H -2.61 -4.45 3.36
F 1.10 4.56 -2.91
C 0.26 1.21 -0.52
H -3.46 -2.54 2.47
C 1.63 1.33 -1.18
H -1.80 -4.75 1.82
H 1.96 0.35 -1.53
H -0.34 -3.14 0.63
N 0.42 0.37 0.68
C 0.32 -2.77 1.42
O 0.74 1.76 -3.33
O -0.69 -3.92 3.35
H 1.27 -3.55 3.20
C -1.91 -4.03 2.64
H 0.97 3.18 -4.84
H -0.58 4.55 -0.92
C 1.60 2.29 -2.35
H -1.24 2.48 0.35
H -2.11 -0.57 2.39
H 2.61 2.41 -2.77
H 0.41 1.56 -5.31
C -0.26 3.56 -1.25
H 1.84 4.03 -1.12
C 0.45 -3.81 2.52
H 0.51 -0.95 2.57
H -2.48 -2.68 1.02
H 1.30 -2.63 0.96
N -0.36 -0.59 0.70
C 1.08 2.11 -4.66
C -1.58 -1.51 2.59
C -2.44 -2.68 2.11
H 0.41 2.95 0.72

Rotational constants (GHz): 1.137, 0.142, 0.137

CO[C@@H]1C[C@@H](/N=N/[C@H]2CCCOCC2)CC[C@H]1F, C13H23FN2O2

41
C13H23FN2O2
H 3.48 -1.38 3.26
C 2.81 -0.52 3.19
H 2.67 2.04 3.08
H -3.57 -4.03 -2.14
H -2.25 -1.52 0.59
C -4.16 -1.38 -0.32
H 2.79 0.00 4.15
H -2.28 0.89 -1.22
C -3.54 -2.95 -2.00
H -4.24 -2.50 -2.72
H 4.11 2.56 -0.90
C -2.00 -0.15 -1.05
H 4.57 2.42 1.54
C -2.07 -0.91 -2.38
H -1.82 -2.86 -3.23
H 1.81 -0.87 2.95
C -2.83 -0.74 0.09
C -2.14 -2.43 -2.28
H -1.45 -2.80 -1.52
H 1.63 2.79 -0.84
O 3.33 0.31 2.17
C 1.24 0.92 0.13
N -0.60 -0.17 -0.59
N -0.15 0.95 -0.34
C 1.26 1.48 1.55
H 0.64 0.86 2.21
H 1.60 -0.11 0.12
H -2.94 -0.55 -2.93
H 3.99 0.91 -0.28
C 2.08 1.80 -0.79
H 0.82 2.48 1.56
C 3.55 2.40 1.16
H -4.83 -1.38 0.53
O -4.02 -2.74 -0.69
H -1.19 -0.61 -2.96
H 2.08 1.38 -1.79
C 2.68 1.57 2.09
H -4.64 -0.81 -1.13
C 3.51 1.90 -0.27
F 3.07 3.71 1.20
H -3.02 0.04 0.82

Rotational constants (GHz): 0.897, 0.159, 0.151

C[Si](C)(C)c1c(S)ccc2ncncc12, C11H14N2SSi

29
C11H14N2SSi
C 0.38 1.98 -1.69
C 2.62 2.24 -1.99
H -1.12 -2.86 2.45
C 0.91 -0.53 2.46
C -0.94 2.38 -1.98
S -3.23 -0.10 0.19
H -2.19 -2.58 1.08
H -4.09 0.69 -0.45
H 1.75 -2.22 -0.40
H 1.18 -1.34 3.14
N 2.96 1.24 -1.15
C -1.77 0.65 -0.49
C -1.54 -2.09 1.81
H -1.09 3.20 -2.67
C 0.84 -2.55 0.10
H -2.99 2.04 -1.62
C 0.59 0.91 -0.79
C 1.96 0.60 -0.58
H -2.16 -1.44 2.43
H 1.82 -0.01 2.18
H 3.44 2.77 -2.46
H 0.19 -2.98 -0.66
N 1.41 2.65 -2.29
Si -0.08 -1.22 1.03
C -0.50 0.21 -0.16
C -1.98 1.73 -1.40
H 2.25 -0.20 0.09
H 0.29 0.18 3.02
H 1.11 -3.35 0.79

Rotational constants (GHz): 0.689, 0.429, 0.289

c1ccc(CCCc2cnon2)cc1, C11H12N2O

26
C11H12N2O
N -0.20 2.08 -1.81
N -1.67 3.79 -1.86
C 0.63 -1.29 -1.03
C 1.44 -3.02 0.98
C 0.33 -2.21 1.16
C -1.41 3.49 -0.62
C 1.74 -2.10 -1.22
H 0.42 2.47 1.33
H -0.50 0.42 2.21
C 2.15 -2.96 -0.21
C -0.10 -1.33 0.16
H 0.97 1.16 0.30
H 1.75 -3.69 1.76
H 3.02 -3.59 -0.36
H -1.87 4.04 0.19
H -0.23 -2.26 2.09
H -1.67 -0.09 -0.57
H 0.31 -0.61 -1.82
C 0.09 1.72 0.61
H 2.29 -2.05 -2.15
O -0.92 2.93 -2.61
C -0.48 2.42 -0.58
H -1.83 1.33 1.51
C -0.92 0.77 1.27
C -1.28 -0.43 0.39
H -2.07 -0.99 0.88

Rotational constants (GHz): 1.685, 0.366, 0.323